Calculated reaction enthalpies from bond strengths (isolated molecules, 298.15 K, bond dissociation enthalpies in kJ/mol, from a machine-learned potential, ±3 kJ/mol)

c1ccc(CCCc2ccccc2)cc1 + ClCl (chlorine) -> Clc1ccccc1 (chlorobenzene) + ClCCCc1ccccc1; broken C-C in c1ccc(CCCc2ccccc2)cc1 432.8, Cl-Cl in ClCl (chlorine) 242.0; formed C-Cl in Clc1ccccc1 (chlorobenzene) 405.4, C-Cl in ClCCCc1ccccc1 359.8; ΔH 674.8 - 765.2 = -90.4 kJ/mol

c1ccc(CCCc2ccco2)cc1 + N (ammonia) -> Nc1ccccc1 (aniline) + CCCc1ccco1; broken C-C in c1ccc(CCCc2ccco2)cc1 433.8, N-H in N (ammonia) 448.6; formed C-N in Nc1ccccc1 (aniline) 434.9, C-H in CCCc1ccco1 423.8; ΔH 882.4 - 858.7 = 23.7 kJ/mol